Conformers of Clc1ccccc1O[C@@]12CCCC[C@H]1CC[C@@H]1SCS[C@H]12 (calculated, isolated molecules, atoms numbered as in the SMILES, hydrogens last, ±0.4 kJ/mol)

{"conformer": "1", "shape": "C6-C7-O8-C9 49°; C7-O8-C9-C10 15°; O8 on C9 axial; C21 on C9 equatorial; C15 on C14 equatorial; O8 on C9 axial; C10 on C9 equatorial; C13 on C14 equatorial; S18 on C17 equatorial; S20 on C21 equatorial", "relative_energy_kj_per_mol": 0.0}
{"conformer": "2", "shape": "C6-C7-O8-C9 -53°; C7-O8-C9-C10 64°; O8 on C9 axial; C21 on C9 equatorial; C15 on C14 equatorial; O8 on C9 axial; C10 on C9 equatorial; C13 on C14 equatorial; S18 on C17 equatorial; S20 on C21 equatorial", "relative_energy_kj_per_mol": 1.7}
{"conformer": "3", "shape": "C6-C7-O8-C9 103°; C7-O8-C9-C10 103°; O8 on C9 axial; C21 on C9 equatorial; C15 on C14 equatorial; O8 on C9 axial; C10 on C9 equatorial; C13 on C14 equatorial; S18 on C17 equatorial; S20 on C21 equatorial", "relative_energy_kj_per_mol": 18.2}
{"conformer": "4", "shape": "C6-C7-O8-C9 -93°; C7-O8-C9-C10 -45°; O8 on C9 axial; C21 on C9 equatorial; C15 on C14 equatorial; O8 on C9 axial; C10 on C9 equatorial; C13 on C14 equatorial; S18 on C17 equatorial; S20 on C21 equatorial", "relative_energy_kj_per_mol": 21.1}